Relaxed molecules: calculated positions (Å); atoms in no particular order

atom	x (Å)	y (Å)	z (Å)
C1	0.346	0.025	-0.165
H2	-1.154	2.269	-0.141
N3	4.536	-0.089	0.260
C4	2.339	0.392	1.168
C5	-1.500	-2.240	-1.193
F6	-0.516	-2.743	-0.444
H7	-2.954	-0.669	-0.992
H8	0.718	-0.740	-2.137
C9	-2.305	1.460	1.547
C10	-1.718	1.395	0.153
C11	2.541	-0.480	-1.060
C12	0.963	0.454	1.014
H13	2.793	0.717	2.095
F14	-2.554	-3.062	-1.055
H15	4.865	-0.145	1.209
C16	-3.191	1.597	0.344
H17	3.154	-0.827	-1.882
H18	-2.100	2.336	2.143
C19	1.163	-0.430	-1.203
C20	3.148	-0.082	0.132
H21	-2.358	0.528	2.090
H22	5.004	-0.754	-0.332
C23	-1.122	0.114	-0.317
H24	-3.863	0.780	0.129
H25	-3.582	2.575	0.113
C26	-1.902	-0.851	-0.829
F27	-1.107	-2.350	-2.477
H28	0.357	0.825	1.828

Bonds of each atom but hydrogen, with their lengths:
C1: C12 1.398, C19 1.397, C23 1.479
N3: H15 1.006, C20 1.394, H22 1.006
C4: C12 1.386, H13 1.082, C20 1.397
C5: F6 1.335, F14 1.344, C26 1.491, F27 1.347
F6: C5 1.335
C9: C10 1.514, C16 1.500, H18 1.079, H21 1.080
C10: H2 1.081, C9 1.514, C16 1.499, C23 1.489
C11: H17 1.083, C19 1.386, C20 1.396
C12: C1 1.398, C4 1.386, H28 1.080
F14: C5 1.344
C16: C9 1.500, C10 1.499, H24 1.079, H25 1.078
C19: C1 1.397, H8 1.080, C11 1.386
C20: N3 1.394, C4 1.397, C11 1.396
C23: C1 1.479, C10 1.489, C26 1.342
C26: C5 1.491, H7 1.080, C23 1.342
F27: C5 1.347

Double bond: C23=C26
Aromatic bonds: C1:C12, C1:C19, C4:C12, C4:C20, C11:C19, C11:C20

SMILES: Nc1ccc(/C(=C\C(F)(F)F)C2CC2)cc1

Atoms in the order of the SMILES: N3, C20, C4, C12, C1, C23, C26, C5, F6, F27, F14, C10, C16, C9, C19, C11


atom	x (Å)	y (Å)	z (Å)
C1	0.701	0.309	1.394
C2	-0.009	1.570	0.882
H3	-2.003	0.798	1.041
H4	-1.386	0.908	-0.595
O5	-0.062	-0.633	-2.278
C6	-1.411	1.418	0.369
O7	0.565	2.630	0.937
O8	1.506	-0.992	-0.372
H9	0.291	0.077	2.377
O10	0.232	-2.663	-3.027
C11	0.450	-0.888	0.527
O12	-0.486	-1.620	0.531
O13	1.330	-2.104	-1.211
H14	-1.859	2.398	0.249
H15	1.761	0.527	1.477
N16	0.379	-1.737	-2.299

Bonds of each atom but hydrogen, with their lengths:
C1: C2 1.535, H9 1.090, C11 1.499, H15 1.085
C2: C1 1.535, C6 1.501, O7 1.207
O5: N16 1.189
C6: C2 1.501, H3 1.089, H4 1.091, H14 1.084
O7: C2 1.207
O8: C11 1.391, O13 1.404
O10: N16 1.187
C11: C1 1.499, O8 1.391, O12 1.188
O12: C11 1.188
O13: O8 1.404, N16 1.491
N16: O5 1.189, O10 1.187, O13 1.491

Double bonds: C2=O7, O10=N16, C11=O12

SMILES: CC(=O)CC(=O)OO[N+](=O)[O-]

Atoms in the order of the SMILES: C6, C2, O7, C1, C11, O12, O8, O13, N16, O10, O5


atom	x (Å)	y (Å)	z (Å)
H1	-3.411	-2.617	1.825
H2	2.602	2.142	1.569
F3	4.683	1.292	-0.949
H4	0.252	1.438	1.900
O5	-1.981	-0.231	-0.831
C6	-0.847	-2.970	1.259
H7	-1.614	-2.137	-1.288
C8	1.973	1.927	0.718
H9	-0.249	-1.308	-0.490
H10	-1.781	0.605	1.051
H11	-0.269	1.144	-2.329
C12	0.649	1.536	0.900
C13	3.924	2.387	-0.781
C14	2.484	2.031	-0.568
C15	-0.167	1.261	-0.193
H16	-2.268	1.672	-0.279
H17	-3.267	-3.216	0.159
N18	-1.729	-1.906	0.815
H19	0.178	-2.605	1.307
H20	-0.875	-3.847	0.595
H21	-1.145	-3.292	2.254
C22	-1.336	-1.434	-0.490
C23	-3.114	-2.344	0.815
C24	1.681	1.750	-1.671
H25	2.086	1.834	-2.669
F26	4.437	3.059	0.254
H27	-3.751	-1.536	0.467
F28	4.096	3.142	-1.873
C29	-1.605	0.855	0.003
C30	0.361	1.371	-1.480

Bonds of each atom but hydrogen, with their lengths:
F3: C13 1.343
O5: C22 1.407, C29 1.420
C6: N18 1.452, H19 1.089, H20 1.100, H21 1.087
C8: H2 1.080, C12 1.392, C14 1.388
C12: H4 1.080, C8 1.392, C15 1.391
C13: F3 1.343, C14 1.499, F26 1.336, F28 1.339
C14: C8 1.388, C13 1.499, C24 1.393
C15: C12 1.391, C29 1.507, C30 1.395
N18: C6 1.452, C22 1.442, C23 1.453
C22: O5 1.407, H7 1.099, H9 1.094, N18 1.442
C23: H1 1.088, H17 1.102, N18 1.453, H27 1.086
C24: C14 1.393, H25 1.080, C30 1.387
F26: C13 1.336
F28: C13 1.339
C29: O5 1.420, H10 1.092, C15 1.507, H16 1.089
C30: H11 1.081, C15 1.395, C24 1.387

Aromatic bonds: C8:C12, C8:C14, C12:C15, C14:C24, C15:C30, C24:C30

SMILES: CN(C)COCc1ccc(C(F)(F)F)cc1

Atoms in the order of the SMILES: C23, N18, C6, C22, O5, C29, C15, C12, C8, C14, C13, F26, F28, F3, C24, C30